Calculated heats of reaction (isolated molecules, 298.15 K, ±0.6 kcal/mol):

{"reaction": "NCC1CCC(=O)CC1 + ClCl ⇌ NCC1CCC(=O)C(Cl)C1 + Cl", "delta_h_kcal_per_mol": -29.0, "gibbs_energy_of_reaction_kcal_per_mol": -28.3}
{"reaction": "NCC1CCCCC1=O + CN ⇌ CN=C1CCCCC1CN + O", "delta_h_kcal_per_mol": 0.5, "gibbs_energy_of_reaction_kcal_per_mol": 1.9}
{"reaction": "O=C(O)C1CC(CO)CCC1=O + ClCl ⇌ O=C(O)C1CC(CO)C(Cl)CC1=O + Cl", "delta_h_kcal_per_mol": -29.9, "gibbs_energy_of_reaction_kcal_per_mol": -29.6}